Conformers, calculated (gas phase, atoms numbered as in the SMILES, hydrogens last, ±0.4 kJ/mol):

COC(=O)ONc1ncnc([P@@](C)[C@@](CN)(NO)[P@](C)CNN)n1:

conformer	shape	ΔE (kJ/mol)
1	C1-O2-C3-O4 -1°; O2-C3-O5-N6 -178°; C3-O5-N6-C7 76°; O5-N6-C7-N8 -162°; N10-C11-P12-C13 -6°; hydrogen bond O18-H···N10 2.29 Å	0.0
2	C1-O2-C3-O4 0°; O2-C3-O5-N6 -176°; C3-O5-N6-C7 91°; O5-N6-C7-N8 156°; N10-C11-P12-C13 -162°; hydrogen bond N17-H···N10 2.07 Å	0.6
3	C1-O2-C3-O4 4°; O2-C3-O5-N6 9°; C3-O5-N6-C7 88°; O5-N6-C7-N8 156°; N10-C11-P12-C13 -162°; hydrogen bond O18-H···N16 1.90 Å	4.3
4	C1-O2-C3-O4 1°; O2-C3-O5-N6 179°; C3-O5-N6-C7 -95°; O5-N6-C7-N8 25°; N10-C11-P12-C13 -172°; hydrogen bond N16-H···O18 2.28 Å	9.9
5	C1-O2-C3-O4 -179°; O2-C3-O5-N6 -180°; C3-O5-N6-C7 -92°; O5-N6-C7-N8 -163°; N10-C11-P12-C13 30°	17.8

COc1cccc(C=O)n1:

conformer	shape	ΔE (kJ/mol)
1	C1-O2-C3-C4 180°; C6-C7-C8-O9 0°	0.0
2	C1-O2-C3-C4 -180°; C6-C7-C8-O9 180°	11.6
3	C1-O2-C3-C4 0°; C6-C7-C8-O9 0°	17.0

17
COc1cccc(C=O)n1 conformer 1, 0.0 kJ/mol
C 0.74 0.31 -2.73
O 1.34 -0.44 -1.67
C 0.73 -0.37 -0.48
C 1.32 -1.10 0.57
C 0.72 -1.06 1.81
C -0.43 -0.30 1.98
C -0.92 0.39 0.89
C -2.15 1.21 0.98
O -2.80 1.34 2.00
N -0.36 0.36 -0.33
H 1.37 0.13 -3.59
H 0.72 1.37 -2.49
H -0.27 -0.04 -2.92
H 2.21 -1.68 0.37
H 1.15 -1.61 2.63
H -0.94 -0.22 2.93
H -2.44 1.71 0.04

17
COc1cccc(C=O)n1 conformer 2, 11.6 kJ/mol
C -0.36 2.24 1.74
O -1.21 1.13 1.44
C -0.74 0.24 0.56
C -1.58 -0.85 0.26
C -1.12 -1.79 -0.63
C 0.15 -1.63 -1.20
C 0.89 -0.52 -0.83
C 2.23 -0.33 -1.43
O 2.97 0.60 -1.20
N 0.46 0.41 0.04
H 0.58 1.89 2.16
H -0.15 2.81 0.84
H -0.90 2.83 2.46
H -2.55 -0.92 0.74
H -1.74 -2.64 -0.89
H 0.54 -2.34 -1.91
H 2.53 -1.13 -2.14

17
COc1cccc(C=O)n1 conformer 3, 17.0 kJ/mol
C -1.04 -0.14 2.83
O -0.80 -0.94 1.68
C -0.28 -0.33 0.60
C 0.04 1.03 0.55
C 0.57 1.54 -0.62
C 0.76 0.70 -1.71
C 0.41 -0.63 -1.55
C 0.59 -1.61 -2.66
O 1.04 -1.31 -3.74
N -0.10 -1.15 -0.43
H -0.11 0.29 3.21
H -1.75 0.66 2.61
H -1.46 -0.81 3.57
H -0.12 1.68 1.40
H 0.82 2.59 -0.68
H 1.17 1.04 -2.65
H 0.26 -2.63 -2.41

CC(=O)[C@H]1CC[C@@H](N)CC1:

conformer	shape	ΔE (kJ/mol)
1	C1-C2-C4-C5 73°; C6-C7-N8-H20 63°; C2 on C4 axial; N8 on C7 equatorial	0.0
2	C1-C2-C4-C5 62°; C6-C7-N8-H20 170°	15.6
3	C1-C2-C4-C5 153°; C6-C7-N8-H20 61°	18.2
4	C1-C2-C4-C5 88°; C6-C7-N8-H20 -56°	19.2
5	C1-C2-C4-C5 71°; C6-C7-N8-H20 -55°	19.6

CC(=O)[C@H]1CC[C@H](N)CC1:

conformer	shape	ΔE (kJ/mol)
1	C1-C2-C4-C5 84°; C6-C7-N8-H20 62°; C2 on C4 equatorial; N8 on C7 equatorial	0.0
2	C1-C2-C4-C5 151°; C6-C7-N8-H20 180°; C2 on C4 equatorial; N8 on C7 equatorial	1.8
3	C1-C2-C4-C5 72°; C6-C7-N8-H20 179°; C2 on C4 equatorial; N8 on C7 equatorial	2.2
4	C1-C2-C4-C5 -80°; C6-C7-N8-H20 61°; C2 on C4 equatorial; N8 on C7 equatorial	3.8
5	C1-C2-C4-C5 153°; C6-C7-N8-H20 53°	21.3

COC(=O)CSSCCCO:

conformer	shape	ΔE (kJ/mol)
1	C1-O2-C3-O4 0°; O2-C3-C5-S6 -178°; C3-C5-S6-S7 -85°; C5-S6-S7-C8 89°; S6-S7-C8-C9 79°; hydrogen bond O11-H···O4 2.07 Å	0.0
2	C1-O2-C3-O4 2°; O2-C3-C5-S6 89°; C3-C5-S6-S7 61°; C5-S6-S7-C8 96°; S6-S7-C8-C9 -70°; hydrogen bond O11-H···O4 2.04 Å	3.3
3	C1-O2-C3-O4 -1°; O2-C3-C5-S6 169°; C3-C5-S6-S7 -74°; C5-S6-S7-C8 90°; S6-S7-C8-C9 53°	8.4
4	C1-O2-C3-O4 2°; O2-C3-C5-S6 65°; C3-C5-S6-S7 82°; C5-S6-S7-C8 -101°; S6-S7-C8-C9 60°	12.8
5	C1-O2-C3-O4 0°; O2-C3-C5-S6 -173°; C3-C5-S6-S7 179°; C5-S6-S7-C8 86°; S6-S7-C8-C9 65°	15.1

FC(F)(F)OCO/C=C\C1CC1:

conformer	shape	ΔE (kJ/mol)
1	F1-C2-O5-C6 171°; C2-O5-C6-O7 73°; O5-C6-O7-C8 68°; C6-O7-C8-C9 -154°; C8-C9-C10-C11 -144°	0.0
2	F1-C2-O5-C6 -48°; C2-O5-C6-O7 -68°; O5-C6-O7-C8 -68°; C6-O7-C8-C9 149°; C8-C9-C10-C11 144°	0.0
3	F1-C2-O5-C6 -58°; C2-O5-C6-O7 -100°; O5-C6-O7-C8 92°; C6-O7-C8-C9 -162°; C8-C9-C10-C11 -145°	6.1
4	F1-C2-O5-C6 -66°; C2-O5-C6-O7 78°; O5-C6-O7-C8 69°; C6-O7-C8-C9 -172°; C8-C9-C10-C11 114°	7.0
5	F1-C2-O5-C6 175°; C2-O5-C6-O7 78°; O5-C6-O7-C8 85°; C6-O7-C8-C9 -16°; C8-C9-C10-C11 -161°	13.8